Conformers of CC(=O)O[C@H](Br)CCC(F)F (calculated, gas phase, atoms numbered as in the SMILES, hydrogens last, machine-learned potential, ±0.4 kJ/mol):

conformer: shape | ΔE (kJ/mol)
- 1: C1-C2-O4-C5 176°; C2-O4-C5-Br6 -84°; O4-C5-C7-C8 -176°; C5-C7-C8-C9 174°; C7-C8-C9-F10 58° | 0.0
- 2: C1-C2-O4-C5 176°; C2-O4-C5-Br6 -86°; O4-C5-C7-C8 -64°; C5-C7-C8-C9 -178°; C7-C8-C9-F10 179° | 1.3
- 3: C1-C2-O4-C5 180°; C2-O4-C5-Br6 -84°; O4-C5-C7-C8 -57°; C5-C7-C8-C9 -63°; C7-C8-C9-F10 69° | 2.4
- 4: C1-C2-O4-C5 175°; C2-O4-C5-Br6 -87°; O4-C5-C7-C8 -59°; C5-C7-C8-C9 -59°; C7-C8-C9-F10 -175° | 2.6
- 5: C1-C2-O4-C5 -176°; C2-O4-C5-Br6 -153°; O4-C5-C7-C8 63°; C5-C7-C8-C9 -59°; C7-C8-C9-F10 -170° | 4.2